**Bond strengths (computed, gas phase, 298.15 K, some bonds left out, ±0.02 eV)**

COCN(C=O)CC1CC1:

bond: radicals formed; bond dissociation enthalpy (eV)
C-H: COCN(C=O)CC1[CH]C1 + [H]; 4.721
C-H: COCN(C=O)C[C]1CC1 + [H]; 4.644
C-H: [CH2]OCN(C=O)CC1CC1 + [H]; 4.243
C-N: COC[N]CC1CC1 + [CH]=O; 4.154
C-H: CO[CH]N(C=O)CC1CC1 + [H]; 4.147
C-N: [CH2]OC + O=C[N]CC1CC1; 4.114
C-H: COCN([C]=O)CC1CC1 + [H]; 4.079
C-N: COC[N]C=O + [CH2]C1CC1; 4.067
C-C: [CH2]N(C=O)COC + [CH]1CC1; 4.058
C-H: COCN([CH]C1CC1)C=O + [H]; 4.041
C-O: [CH3] + [O]CN(C=O)CC1CC1; 3.726
C-O: C[O] + [CH2]N(C=O)CC1CC1; 3.594

CN(C)CC(N)(C#N)c1ccccc1:

C-H: CN(C)CC(N)(C#N)c1[c]cccc1 + [H]; 4.906
C-H: CN(C)CC(N)(C#N)c1cc[c]cc1 + [H]; 4.900
C-H: CN(C)CC(N)(C#N)c1c[c]ccc1 + [H]; 4.884
N-H: CN(C)CC([NH])(C#N)c1ccccc1 + [H]; 4.510
C-C: CN(C)C[C](N)c1ccccc1 + [C]#N; 4.300
C-H: CN(C)[CH]C(N)(C#N)c1ccccc1 + [H]; 4.098
C-H: [CH2]N(C)CC(N)(C#N)c1ccccc1 + [H]; 4.060
C-C: CN(C)C[C](N)C#N + [c]1ccccc1; 3.648
C-N: C[N]C + [CH2]C(N)(C#N)c1ccccc1; 3.563
C-N: [CH3] + C[N]CC(N)(C#N)c1ccccc1; 3.367
C-N: CN(C)C[C](C#N)c1ccccc1 + [NH2]; 3.055
C-C: [CH2]N(C)C + N#C[C](N)c1ccccc1; 2.543

NCN1C=CCC1:

C-H: NCN1C=[C]CC1 + [H]; 5.060
C-H: NCN1[C]=CCC1 + [H]; 5.004
N-H: [NH]CN1C=CCC1 + [H]; 4.388
C-H: N[CH]N1C=CCC1 + [H]; 3.991
C-H: NCN1[CH]CC=C1 + [H]; 3.861
C-H: NCN1C=C[CH]C1 + [H]; 3.511
C-N: [NH2] + [CH2]N1C=CCC1; 3.443
C-N: [CH2]N + C1=C[N]CC1; 2.656

CCCc1ccsn1:

C-H: CCCc1c[c]sn1 + [H]; 5.058
C-H: CCCc1[c]csn1 + [H]; 5.030
C-C: [CH2]CC + [c]1ccsn1; 4.467
C-H: [CH2]CCc1ccsn1 + [H]; 4.400
C-H: C[CH]Cc1ccsn1 + [H]; 4.290
C-C: [CH3] + [CH2]Cc1ccsn1; 3.901
C-H: CC[CH]c1ccsn1 + [H]; 3.843
C-C: [CH2]C + [CH2]c1ccsn1; 3.409

C=CC=C(C(=O)Br)c1ccco1:

C-C: C=CC=[C]C(=O)Br + [c]1ccco1; 5.336
C-H: C=CC=C(C(=O)Br)c1c[c]co1 + [H]; 5.215
C-H: C=CC=C(C(=O)Br)c1cc[c]o1 + [H]; 5.200
C-H: C=CC=C(C(=O)Br)c1[c]cco1 + [H]; 5.185
C-C: [CH]=C + [CH]=C(C(=O)Br)c1ccco1; 5.058
C-H: [CH]=CC=C(C(=O)Br)c1ccco1 + [H]; 4.897
C-H: C=C[C]=C(C(=O)Br)c1ccco1 + [H]; 4.408
C-H: C=[C]C=C(C(=O)Br)c1ccco1 + [H]; 3.985
C-Br: C=CC=C([C]=O)c1ccco1 + [Br]; 2.837

COC(=O)c1cc(CCCCC2CCCC2C(=O)OC)cs1:

C-H: COC(=O)c1cc(CCCCC2CCCC2C(=O)OC)[c]s1 + [H]; 5.139
C-H: COC(=O)c1[c]c(CCCCC2CCCC2C(=O)OC)cs1 + [H]; 5.033
C-C: CO[C]=O + COC(=O)C1CCCC1CCCCc1c[c]sc1; 4.886
C-C: COC(=O)c1c[c]cs1 + [CH2]CCCC1CCCC1C(=O)OC; 4.673
C-H: [CH2]OC(=O)C1CCCC1CCCCc1csc(C(=O)OC)c1 + [H]; 4.390
C-O: COC(=O)c1cc(CCCCC2CCCC2[C]=O)cs1 + C[O]; 4.383
C-H: [CH2]OC(=O)c1cc(CCCCC2CCCC2C(=O)OC)cs1 + [H]; 4.293
C-O: C[O] + COC(=O)C1CCCC1CCCCc1csc([C]=O)c1; 4.283
C-H: COC(=O)c1cc(C[CH]CCC2CCCC2C(=O)OC)cs1 + [H]; 4.267
C-H: COC(=O)c1cc(CC[CH]CC2CCCC2C(=O)OC)cs1 + [H]; 4.260
C-H: COC(=O)c1cc(CCC[CH]C2CCCC2C(=O)OC)cs1 + [H]; 4.249
C-H: COC(=O)c1cc(CCCCC2[CH]CCC2C(=O)OC)cs1 + [H]; 4.224
C-H: COC(=O)c1cc(CCCCC2CC[CH]C2C(=O)OC)cs1 + [H]; 4.197
C-H: COC(=O)c1cc(CCCCC2C[CH]CC2C(=O)OC)cs1 + [H]; 4.192
C-H: COC(=O)c1cc(CCCC[C]2CCCC2C(=O)OC)cs1 + [H]; 4.110
C-C: COC(=O)c1cc(CCCCC2[CH]CCC2)cs1 + CO[C]=O; 4.031
C-C: [CH2]Cc1csc(C(=O)OC)c1 + [CH2]CC1CCCC1C(=O)OC; 3.949
C-C: [CH2]CCc1csc(C(=O)OC)c1 + [CH2]C1CCCC1C(=O)OC; 3.940
C-H: COC(=O)[C]1CCCC1CCCCc1csc(C(=O)OC)c1 + [H]; 3.932
C-C: [CH2]CCCc1csc(C(=O)OC)c1 + COC(=O)C1[CH]CCC1; 3.809
C-O: [CH3] + COC(=O)C1CCCC1CCCCc1csc(C([O])=O)c1; 3.806
C-O: COC(=O)c1cc(CCCCC2CCCC2C([O])=O)cs1 + [CH3]; 3.787
C-H: COC(=O)c1cc([CH]CCCC2CCCC2C(=O)OC)cs1 + [H]; 3.778
C-C: [CH2]c1csc(C(=O)OC)c1 + [CH2]CCC1CCCC1C(=O)OC; 3.468

Oc1ccc(C2CC2)cn1:

C-O: [OH] + [c]1ccc(C2CC2)cn1; 4.952
C-H: Oc1[c]cc(C2CC2)cn1 + [H]; 4.943
C-C: Oc1cc[c]cn1 + [CH]1CC1; 4.928
C-H: Oc1c[c]c(C2CC2)cn1 + [H]; 4.833
C-H: Oc1ccc(C2[CH]C2)cn1 + [H]; 4.689
C-H: Oc1ccc(C2CC2)[c]n1 + [H]; 4.653
C-H: Oc1ccc([C]2CC2)cn1 + [H]; 4.227
O-H: [O]c1ccc(C2CC2)cn1 + [H]; 4.038